## Computed proton affinities of C=CCOC=CC1CC1 (isolated molecules, 298.15 K, ±0.5 kcal/mol)

ion formed,atom,proton affinity (kcal/mol)
C=CC[OH+]C=CC1CC1,O,196.1